Conformers, calculated (gas phase, atoms numbered as in the SMILES, hydrogens last, machine-learned potential, ±0.1 kcal/mol)

COC(=O)[C@]12CCSC[C@@H]1CCC[C@@H]2S(N)(=O)=O

| conformer | shape | energy above the lowest (kcal/mol) |
| --- | --- | --- |
| 1 | C1-O2-C3-O4 8°; O2-C3-C5-C6 -26°; C13-C14-S15-N16 61°; C14-S15-N16-H36 122°; C3 on C5 axial; C14 on C5 equatorial; C11 on C10 equatorial; C3 on C5 axial; C6 on C5 equatorial; C9 on C10 equatorial; S15 on C14 equatorial | 0.00 |
| 2 | C1-O2-C3-O4 2°; O2-C3-C5-C6 -27°; C13-C14-S15-N16 -59°; C14-S15-N16-H36 115°; C3 on C5 axial; C14 on C5 equatorial; C11 on C10 equatorial; C3 on C5 axial; C6 on C5 equatorial; C9 on C10 equatorial; S15 on C14 equatorial | 0.89 |
| 3 | C1-O2-C3-O4 -6°; O2-C3-C5-C6 161°; C13-C14-S15-N16 -175°; C14-S15-N16-H36 -138°; C3 on C5 axial; C14 on C5 equatorial; C11 on C10 equatorial; C3 on C5 axial; C6 on C5 equatorial; C9 on C10 equatorial; S15 on C14 equatorial | 1.01 |
| 4 | C1-O2-C3-O4 -6°; O2-C3-C5-C6 171°; C13-C14-S15-N16 58°; C14-S15-N16-H36 -112°; C3 on C5 axial; C14 on C5 equatorial; C11 on C10 equatorial; C3 on C5 axial; C6 on C5 equatorial; C9 on C10 equatorial; S15 on C14 equatorial | 1.77 |

COC(=O)[C@]12CN[C@H](O)C[C@H]1c1ccc(N)cc1C2

| conformer | shape | energy above the lowest (kcal/mol) |
| --- | --- | --- |
| 1 | C1-O2-C3-O4 1°; O2-C3-C5-C6 -172°; N7-C8-O9-H27 48°; C14-C15-N16-H33 -156°; C3 on C5 axial; C19 on C5 equatorial; O9 on C8 equatorial; C12 on C11 axial | 0.00 |
| 2 | C1-O2-C3-O4 0°; O2-C3-C5-C6 -87°; N7-C8-O9-H27 49°; C14-C15-N16-H33 155°; C3 on C5 axial; C19 on C5 equatorial; O9 on C8 equatorial; C12 on C11 axial | 0.65 |
| 3 | C1-O2-C3-O4 0°; O2-C3-C5-C6 25°; N7-C8-O9-H27 48°; C14-C15-N16-H33 -26°; C3 on C5 axial; C19 on C5 equatorial; O9 on C8 equatorial; C12 on C11 axial | 0.72 |
| 4 | C1-O2-C3-O4 0°; O2-C3-C5-C6 -67°; N7-C8-O9-H27 43°; C14-C15-N16-H33 156° | 2.91 |

COC(=O)[C@]12CN[C@H](O)C[C@@H]1c1ccc(N)cc1C2

| conformer | shape | energy above the lowest (kcal/mol) |
| --- | --- | --- |
| 1 | C1-O2-C3-O4 -2°; O2-C3-C5-C6 -56°; N7-C8-O9-H27 -59°; C14-C15-N16-H33 -155°; C3 on C5 axial; C19 on C5 equatorial; O9 on C8 equatorial; C12 on C11 equatorial | 0.00 |
| 2 | C1-O2-C3-O4 0°; O2-C3-C5-C6 162°; N7-C8-O9-H27 49°; C14-C15-N16-H33 155°; C3 on C5 axial; C19 on C5 equatorial; O9 on C8 equatorial; C12 on C11 equatorial | 0.85 |
| 3 | C1-O2-C3-O4 1°; O2-C3-C5-C6 -53°; N7-C8-O9-H27 51°; C14-C15-N16-H33 -27°; C3 on C5 axial; C19 on C5 equatorial; O9 on C8 equatorial; C12 on C11 equatorial | 1.20 |
| 4 | C1-O2-C3-O4 0°; O2-C3-C5-C6 -63°; N7-C8-O9-H27 51°; C14-C15-N16-H33 -155°; C3 on C5 axial; C19 on C5 equatorial; O9 on C8 equatorial; C12 on C11 equatorial | 1.21 |

COC(=O)[C@]12CN[C@@H](O)C[C@H]1c1ccc(N)cc1C2

| conformer | shape | energy above the lowest (kcal/mol) |
| --- | --- | --- |
| 1 | C1-O2-C3-O4 0°; O2-C3-C5-C6 -176°; N7-C8-O9-H27 -44°; C14-C15-N16-H33 155°; C3 on C5 axial; C19 on C5 equatorial; O9 on C8 axial; C12 on C11 axial | 0.00 |
| 2 | C1-O2-C3-O4 1°; O2-C3-C5-C6 -84°; N7-C8-O9-H27 -50°; C14-C15-N16-H33 -155°; C3 on C5 equatorial; C19 on C5 axial; O9 on C8 equatorial; C12 on C11 equatorial | 0.79 |
| 3 | C1-O2-C3-O4 0°; O2-C3-C5-C6 -73°; N7-C8-O9-H27 59°; C14-C15-N16-H33 -155°; C3 on C5 equatorial; C19 on C5 axial; O9 on C8 equatorial; C12 on C11 equatorial | 0.96 |
| 4 | C1-O2-C3-O4 0°; O2-C3-C5-C6 -98°; N7-C8-O9-H27 -41°; C14-C15-N16-H33 -27° | 1.10 |
| 5 | C1-O2-C3-O4 0°; O2-C3-C5-C6 174°; N7-C8-O9-H27 29°; C14-C15-N16-H33 -156° | 1.39 |

COC(=O)[C@]12CNCC[C@H]1NCCCN2

| conformer | shape | energy above the lowest (kcal/mol) |
| --- | --- | --- |
| 1 | C1-O2-C3-O4 0°; O2-C3-C5-C6 -37°; C3 on C5 axial; N15 on C5 equatorial; N11 on C10 axial | 0.00 |
| 2 | C1-O2-C3-O4 1°; O2-C3-C5-C6 -57°; C3 on C5 equatorial; N15 on C5 axial; N11 on C10 equatorial; hydrogen bond N11-H···O4 2.22 Å | 0.28 |
| 3 | C1-O2-C3-O4 1°; O2-C3-C5-C6 61°; C3 on C5 equatorial; N15 on C5 axial; N11 on C10 equatorial | 1.47 |
| 4 | C1-O2-C3-O4 -1°; O2-C3-C5-C6 157°; C3 on C5 axial; N15 on C5 equatorial; N11 on C10 axial | 1.50 |

COC(=O)[C@]12CNc3n[nH]nc3[C@@H]1NC[C@H](S(N)(=O)=O)C2

| conformer | shape | energy above the lowest (kcal/mol) |
| --- | --- | --- |
| 1 | C1-O2-C3-O4 -1°; O2-C3-C5-C6 -62°; C15-C16-S17-N18 64°; C16-S17-N18-H34 -118° | 0.00 |
| 2 | C1-O2-C3-O4 -2°; O2-C3-C5-C6 -61°; C15-C16-S17-N18 -61°; C16-S17-N18-H34 -121° | 0.34 |
| 3 | C1-O2-C3-O4 3°; O2-C3-C5-C6 108°; C15-C16-S17-N18 -61°; C16-S17-N18-H34 120° | 0.61 |
| 4 | C1-O2-C3-O4 2°; O2-C3-C5-C6 111°; C15-C16-S17-N18 179°; C16-S17-N18-H34 119° | 1.12 |